## Computed reaction energies (gas phase, 298.15 K, from a machine-learned potential, ±0.019 eV)

reaction: heat of reaction (eV)
- OC1C=N1 + chlorine, ClCl = OC1(Cl)C=N1 + hydrogen chloride, Cl: -1.313
- SC1C=N1 + chlorine, ClCl = SC1(Cl)C=N1 + hydrogen chloride, Cl: -1.226
- SC1C=N1 + hydrogen, [H][H] = SC1CN1: -1.538
- [SiH3]C1C=N1 + chlorine, ClCl = [SiH3]C1(Cl)C=N1 + hydrogen chloride, Cl: -1.382
- [SiH3]C1C=N1 + hydrogen, [H][H] = [SiH3]C1CN1: -1.544
- CC1CC(=O)OC1=O + chlorine, ClCl = CC1C(=O)OC(=O)C1Cl + hydrogen chloride, Cl: -1.047
- CC1CC(=O)OC1=O + chlorine, ClCl = O=C1CC(CCl)C(=O)O1 + hydrogen chloride, Cl: -1.173